Computed bonds broken and formed (isolated molecules, 298.15 K, bond dissociation enthalpies in kJ/mol, from a machine-learned potential, ±1.8 kJ/mol):

NC(=O)CCO + N (ammonia) → NC(N)=O (urea) + CCO (ethanol)
Broken: C-C in NC(=O)CCO 378.1, N-H in N (ammonia) 448.6
Formed: C-N in NC(N)=O (urea) 405.5, C-H in CCO (ethanol) 426.3
ΔH = 826.7 - 831.8 = -5.1 kJ/mol